Calculated isomers (gas phase, 298.15 K, ±0.03 eV)

**C13H29N3Si**

isomer	relative enthalpy (eV)
CCC[Si](C)(C)NC[C@@H]1C[C@@H]2CCNC[C@@H]2N1	0.000
CN[C@@H]1C[C@@H]2CCN[C@H]([Si](C)(C)C)[C@H]2CCN1	0.934

**C8H11ClN2O2**

isomer	relative enthalpy (eV)
N#C[C@@H]1CC[C@H](Cl)C[C@]1(O)C(N)=O	0.000
N[C@@H](C(=O)NCCCl)c1ccco1	1.135